Calculated reaction enthalpies from bond strengths (gas phase, 298.15 K, bond dissociation enthalpies in kJ/mol, ±3 kJ/mol)

NCC(CB(O)O)c1ccc(N)cc1 + hydrogen bromide (Br) -> NCBr + Nc1ccc(CCB(O)O)cc1; broken C-C in NCC(CB(O)O)c1ccc(N)cc1 290.1, Br-H in hydrogen bromide (Br) 364.7; formed C-Br in NCBr 285.1, C-H in Nc1ccc(CCB(O)O)cc1 357.5; ΔH 654.8 - 642.6 = 12.2 kJ/mol